Electron affinities of radicals, calculated (isolated molecules, 298.15 K, from a machine-learned potential, ±0.02 eV):

radical	anion	electron affinity (eV)
[CH2]C(=O)NC=CC=CC=O	[CH2-]C(=O)NC=CC=CC=O	2.707
CC(=O)[N]C=CC=CC=O	CC(=O)[N-]C=CC=CC=O	3.042